Conformers, computed (isolated molecules, atoms numbered as in the SMILES, hydrogens last, from a machine-learned potential, ±0.1 kcal/mol)

O=C(Oc1nncs1)[C@H]1SCC[C@H]2N[C@H]3OCC[C@H]3[C@H]21

conformer: shape, ΔE (kcal/mol)
1: O1-C2-O3-C4 -12°; C2-O3-C4-N5 -91°; O1-C2-C9-S10 -8°; C2 on C9 equatorial; N14 on C13 equatorial; C19 on C20 axial, 0.00
2: O1-C2-O3-C4 -2°; C2-O3-C4-N5 -178°; O1-C2-C9-S10 -7°; C2 on C9 equatorial; N14 on C13 equatorial; C19 on C20 axial, 0.22
3: O1-C2-O3-C4 7°; C2-O3-C4-N5 94°; O1-C2-C9-S10 157°; C2 on C9 equatorial; N14 on C13 equatorial; C19 on C20 axial, 0.81
4: O1-C2-O3-C4 1°; C2-O3-C4-N5 -176°; O1-C2-C9-S10 -93°; C2 on C9 equatorial; N14 on C13 equatorial; C19 on C20 axial, 1.89
5: O1-C2-O3-C4 6°; C2-O3-C4-N5 110°; O1-C2-C9-S10 159°; C2 on C9 equatorial; N14 on C13 equatorial; C19 on C20 axial, 2.24

O=C(Oc1nncs1)[C@H]1SCC[C@H]2N[C@H]3OCC[C@@H]3[C@@H]21

1: O1-C2-O3-C4 3°; C2-O3-C4-N5 -177°; O1-C2-C9-S10 -93°, 0.00
2: O1-C2-O3-C4 -2°; C2-O3-C4-N5 178°; O1-C2-C9-S10 103°, 0.17
3: O1-C2-O3-C4 0°; C2-O3-C4-N5 -105°; O1-C2-C9-S10 -97°, 1.33